Bonds broken and formed (calculated, isolated molecules, 298.15 K, bond dissociation enthalpies in kJ/mol, from a machine-learned potential, ±2 kJ/mol):

O=Cc1cnc(F)nc1 + Cl → O=CCl + Fc1ncccn1; broken C-C in O=Cc1cnc(F)nc1 417.3, Cl-H in Cl 431.1; formed C-Cl in O=CCl 347.1, C-H in Fc1ncccn1 485.9; ΔH 848.4 - 833.0 = 15.4 kJ/mol